Calculated conformers (isolated molecules, atoms numbered as in the SMILES, hydrogens last, ±0.4 kJ/mol)

COC/C=C/C(=O)CC(F)(F)F:

conformer: shape, relative energy (kJ/mol)
- 1: C1-O2-C3-C4 179°; O2-C3-C4-C5 -1°; C4-C5-C6-O7 -3°; C5-C6-C8-C9 -75°; C6-C8-C9-F10 -56°, 0.0
- 2: C1-O2-C3-C4 -180°; O2-C3-C4-C5 0°; C4-C5-C6-O7 1°; C5-C6-C8-C9 180°; C6-C8-C9-F10 -180°, 0.9
- 3: C1-O2-C3-C4 179°; O2-C3-C4-C5 -2°; C4-C5-C6-O7 179°; C5-C6-C8-C9 89°; C6-C8-C9-F10 57°, 2.0
- 4: C1-O2-C3-C4 -83°; O2-C3-C4-C5 -7°; C4-C5-C6-O7 3°; C5-C6-C8-C9 73°; C6-C8-C9-F10 56°, 2.4
- 5: C1-O2-C3-C4 176°; O2-C3-C4-C5 133°; C4-C5-C6-O7 179°; C5-C6-C8-C9 -88°; C6-C8-C9-F10 64°, 4.5

COC/C=C\C(=O)CC(F)(F)F:

- 1: C1-O2-C3-C4 179°; O2-C3-C4-C5 -179°; C4-C5-C6-O7 -2°; C5-C6-C8-C9 -72°; C6-C8-C9-F10 -173°, 0.0
- 2: C1-O2-C3-C4 -179°; O2-C3-C4-C5 178°; C4-C5-C6-O7 2°; C5-C6-C8-C9 -178°; C6-C8-C9-F10 -62°, 1.8